# Reaction enthalpies from bond strengths (calculated, isolated molecules, 298.15 K, bond dissociation enthalpies in kcal/mol, from a machine-learned potential, ±0.5 kcal/mol)

CC(C)c1nnon1 + methane (C) → ethane (CC) + CCc1nnon1
Broken: C-C in CC(C)c1nnon1 79.8, C-H in methane (C) 104.7
Formed: C-C in ethane (CC) 90.0, C-H in CCc1nnon1 90.3
ΔH = 184.5 - 180.3 = 4.2 kcal/mol